# Conformers, computed (gas phase, atoms numbered as in the SMILES, hydrogens last, machine-learned potential, ±0.4 kJ/mol)

## CS(=O)(=O)/C=C/C=C\C=C\[C@H]1CO1

conformer,shape,relative energy (kJ/mol)
1,C1-S2-C5-C6 116°; C5-C6-C7-C8 -177°; C7-C8-C9-C10 178°; C9-C10-C11-C12 149°,0.0
2,C1-S2-C5-C6 -111°; C5-C6-C7-C8 -179°; C7-C8-C9-C10 179°; C9-C10-C11-C12 150°,0.4
3,C1-S2-C5-C6 -111°; C5-C6-C7-C8 -179°; C7-C8-C9-C10 -179°; C9-C10-C11-C12 -65°,2.3
4,C1-S2-C5-C6 112°; C5-C6-C7-C8 180°; C7-C8-C9-C10 -179°; C9-C10-C11-C12 -68°,3.0

## O=[N+]([O-])[C@]12NCCCC[C@H]1CN[C@H](B(O)O)S2

conformer,shape,relative energy (kJ/mol)
1,O1-N2-C4-N5 -23°; N12-C13-B14-O15 -77°; C13-B14-O15-H32 -8°; C13-B14-O16-H33 -178°; N2 on C4 equatorial; N5 on C4 axial; C9 on C10 equatorial; B14 on C13 equatorial,0.0
2,O1-N2-C4-N5 -61°; N12-C13-B14-O15 -146°; C13-B14-O15-H32 9°; C13-B14-O16-H33 178°; N2 on C4 axial; N5 on C4 equatorial; C9 on C10 axial; B14 on C13 axial,3.4
3,O1-N2-C4-N5 -34°; N12-C13-B14-O15 -28°; C13-B14-O15-H32 -179°; C13-B14-O16-H33 177°; N2 on C4 equatorial; N5 on C4 axial; C9 on C10 equatorial; B14 on C13 equatorial,16.1
4,O1-N2-C4-N5 143°; N12-C13-B14-O15 -23°; C13-B14-O15-H32 180°; C13-B14-O16-H33 177°; hydrogen bond N12-H···O15 2.28 Å,17.9
5,O1-N2-C4-N5 6°; N12-C13-B14-O15 -174°; C13-B14-O15-H32 -178°; C13-B14-O16-H33 177°; N2 on C4 axial; N5 on C4 equatorial; C9 on C10 axial; B14 on C13 axial,20.8

## O=[N+]([O-])[C@]12NCCCC[C@H]1CN[C@@H](B(O)O)S2

conformer,shape,relative energy (kJ/mol)
1,O1-N2-C4-N5 -19°; N12-C13-B14-O15 -18°; C13-B14-O15-H32 -1°; C13-B14-O16-H33 -2°; N2 on C4 axial; N5 on C4 equatorial; C9 on C10 axial; B14 on C13 equatorial; hydrogen bond O15-H···N12 2.26 Å,0.0
2,O1-N2-C4-N5 172°; N12-C13-B14-O15 -173°; C13-B14-O15-H32 -1°; C13-B14-O16-H33 178°; N2 on C4 axial; N5 on C4 equatorial; C9 on C10 axial; B14 on C13 equatorial,4.1
3,O1-N2-C4-N5 -14°; N12-C13-B14-O15 -151°; C13-B14-O15-H32 -177°; C13-B14-O16-H33 180°; N2 on C4 axial; N5 on C4 equatorial; C9 on C10 axial; B14 on C13 equatorial,18.4
4,O1-N2-C4-N5 -119°; N12-C13-B14-O15 24°; C13-B14-O15-H32 179°; C13-B14-O16-H33 -177°; N2 on C4 axial; N5 on C4 equatorial; C9 on C10 axial; B14 on C13 equatorial,20.4

## O=[N+]([O-])[C@]12NCCCC[C@@H]1CN[C@H](B(O)O)S2

conformer,shape,relative energy (kJ/mol)
1,O1-N2-C4-N5 154°; N12-C13-B14-O15 177°; C13-B14-O15-H32 4°; C13-B14-O16-H33 -179°,0.0
2,O1-N2-C4-N5 -38°; N12-C13-B14-O15 -165°; C13-B14-O15-H32 3°; C13-B14-O16-H33 -1°; hydrogen bond O16-H···N12 2.23 Å,0.8
3,O1-N2-C4-N5 138°; N12-C13-B14-O15 -19°; C13-B14-O15-H32 -176°; C13-B14-O16-H33 175°,15.5
4,O1-N2-C4-N5 -23°; N12-C13-B14-O15 -163°; C13-B14-O15-H32 13°; C13-B14-O16-H33 177°; N2 on C4 axial; N5 on C4 equatorial; C9 on C10 equatorial; B14 on C13 axial,15.9

## O=[N+]([O-])[C@]12NCCCC[C@@H]1CN[C@@H](B(O)O)S2

conformer,shape,relative energy (kJ/mol)
1,O1-N2-C4-N5 178°; N12-C13-B14-O15 -173°; C13-B14-O15-H32 -2°; C13-B14-O16-H33 178°; N2 on C4 axial; N5 on C4 equatorial; C9 on C10 equatorial; B14 on C13 equatorial,0.0
2,O1-N2-C4-N5 167°; N12-C13-B14-O15 -157°; C13-B14-O15-H32 -178°; C13-B14-O16-H33 3°; N2 on C4 axial; N5 on C4 equatorial; C9 on C10 equatorial; B14 on C13 equatorial; hydrogen bond O16-H···N12 2.26 Å,4.3
3,O1-N2-C4-N5 -18°; N12-C13-B14-O15 -23°; C13-B14-O15-H32 -177°; C13-B14-O16-H33 -3°; N2 on C4 axial; N5 on C4 equatorial; C9 on C10 equatorial; B14 on C13 equatorial,5.7
4,O1-N2-C4-N5 -30°; N12-C13-B14-O15 18°; C13-B14-O15-H32 4°; C13-B14-O16-H33 -1°; N2 on C4 axial; N5 on C4 equatorial; C9 on C10 equatorial; B14 on C13 equatorial; hydrogen bond O15-H···N12 2.26 Å,12.9
5,O1-N2-C4-N5 151°; N12-C13-B14-O15 -65°; C13-B14-O15-H32 -6°; C13-B14-O16-H33 179°; N2 on C4 axial; N5 on C4 equatorial; C9 on C10 equatorial; B14 on C13 equatorial,26.6